## Calculated proton affinities (isolated molecules, 298.15 K, ±0.5 kcal/mol)

### NCC(O)C(O)CCl

| ion formed | atom | proton affinity (kcal/mol) |
| --- | --- | --- |
| [NH3+]CC(O)C(O)CCl | N | 224.6 |

### COC=CC(=O)CCO

| ion formed | atom | proton affinity (kcal/mol) |
| --- | --- | --- |
| COC=CC(=[OH+])CCO | O | 220.1 |

### Cn1nccc1NO

| ion formed | atom | proton affinity (kcal/mol) |
| --- | --- | --- |
| Cn1[nH+]ccc1NO | N | 221.6 |
| Cn1nccc1[NH2+]O | N | 197.9 |

### CSC1CCCNC1

| ion formed | atom | proton affinity (kcal/mol) |
| --- | --- | --- |
| CSC1CCC[NH2+]C1 | N | 230.4 |
| C[SH+]C1CCCNC1 | S | 205.1 |